**Computed electron affinities of radicals (isolated molecules, 298.15 K, from a machine-learned potential, ±2 kJ/mol)**

radical: anion, electron affinity (kJ/mol)
[C]#CC1CC(S)CCC1C=C: [C-]#CC1CC(S)CCC1C=C, 314
C#CC1CC([S])CCC1C=C: C#CC1CC([S-])CCC1C=C, 227
O=C(c1ncccn1)C1CCCC[N]1: O=C(c1ncccn1)C1CCCC[N-]1, 161
[NH]C(=O)C1CCCOC1: [NH-]C(=O)C1CCCOC1, 290
NC(=O)[C]1CCCOC1: NC(=O)[C-]1CCCOC1, 153
[C]#CCPCC(=C)C: [C-]#CCPCC(=C)C, 301